**Computed conformers (isolated molecules, atoms numbered as in the SMILES, hydrogens last, ±0.4 kJ/mol)**

CNC(=O)CO:

| conformer | shape | relative energy (kJ/mol) |
| --- | --- | --- |
| 1 | C1-N2-C3-O4 -1°; N2-C3-C5-O6 179°; C3-C5-O6-H13 0°; hydrogen bond O6-H···O4 1.98 Å | 0.00 |
| 2 | C1-N2-C3-O4 4°; N2-C3-C5-O6 -7°; C3-C5-O6-H13 -87° | 3.17 |
| 3 | C1-N2-C3-O4 174°; N2-C3-C5-O6 179°; C3-C5-O6-H13 1°; hydrogen bond O6-H···O4 1.96 Å | 7.11 |
| 4 | C1-N2-C3-O4 -177°; N2-C3-C5-O6 -59°; C3-C5-O6-H13 -69° | 26.41 |

c1ncc(OC[C@H]2CCC[C@H]3CN[C@@H]32)o1:

| conformer | shape | relative energy (kJ/mol) |
| --- | --- | --- |
| 1 | C3-C4-O5-C6 0°; C4-O5-C6-C7 -179°; O5-C6-C7-C8 -62°; C6 on C7 equatorial; C12 on C11 equatorial; N13 on C14 equatorial | 0.00 |
| 2 | C3-C4-O5-C6 1°; C4-O5-C6-C7 178°; O5-C6-C7-C8 64°; C6 on C7 equatorial; C12 on C11 equatorial; N13 on C14 equatorial | 0.69 |
| 3 | C3-C4-O5-C6 -7°; C4-O5-C6-C7 -96°; O5-C6-C7-C8 -62°; C6 on C7 equatorial; C12 on C11 equatorial; N13 on C14 equatorial | 1.41 |
| 4 | C3-C4-O5-C6 -3°; C4-O5-C6-C7 179°; O5-C6-C7-C8 -179°; C6 on C7 equatorial; C12 on C11 equatorial; N13 on C14 equatorial | 2.92 |
| 5 | C3-C4-O5-C6 -6°; C4-O5-C6-C7 -76°; O5-C6-C7-C8 -170°; C6 on C7 equatorial; C12 on C11 equatorial; N13 on C14 equatorial | 3.31 |

c1ncc(OC[C@H]2CCC[C@@H]3CN[C@H]32)o1:

| conformer | shape | relative energy (kJ/mol) |
| --- | --- | --- |
| 1 | C3-C4-O5-C6 -1°; C4-O5-C6-C7 179°; O5-C6-C7-C8 67°; C6 on C7 axial; C12 on C11 equatorial; N13 on C14 equatorial | 0.00 |
| 2 | C3-C4-O5-C6 -4°; C4-O5-C6-C7 -178°; O5-C6-C7-C8 67°; C6 on C7 axial; C12 on C11 equatorial; N13 on C14 equatorial | 0.04 |
| 3 | C3-C4-O5-C6 2°; C4-O5-C6-C7 -179°; O5-C6-C7-C8 -47°; C6 on C7 axial; C12 on C11 equatorial; N13 on C14 equatorial | 6.06 |
| 4 | C3-C4-O5-C6 1°; C4-O5-C6-C7 175°; O5-C6-C7-C8 160°; C6 on C7 axial; C12 on C11 equatorial; N13 on C14 equatorial | 7.48 |
| 5 | C3-C4-O5-C6 -3°; C4-O5-C6-C7 -111°; O5-C6-C7-C8 67°; C6 on C7 axial; C12 on C11 equatorial; N13 on C14 equatorial | 7.52 |

c1ncc(OC[C@H]2CCC[C@@H]3CN[C@@H]32)o1:

| conformer | shape | relative energy (kJ/mol) |
| --- | --- | --- |
| 1 | C3-C4-O5-C6 -2°; C4-O5-C6-C7 179°; O5-C6-C7-C8 175° | 0.00 |
| 2 | C3-C4-O5-C6 -1°; C4-O5-C6-C7 -178°; O5-C6-C7-C8 64° | 1.33 |
| 3 | C3-C4-O5-C6 1°; C4-O5-C6-C7 -179°; O5-C6-C7-C8 -59° | 3.44 |
| 4 | C3-C4-O5-C6 -2°; C4-O5-C6-C7 -78°; O5-C6-C7-C8 179° | 3.74 |
| 5 | C3-C4-O5-C6 2°; C4-O5-C6-C7 -178°; O5-C6-C7-C8 -58° | 5.73 |

O=C(N[C@H]1CO[C@H]2CC[C@H]([C@H](O)C3CCC3)[C@H]12)c1cccnc1:

| conformer | shape | relative energy (kJ/mol) |
| --- | --- | --- |
| 1 | O1-C2-N3-C4 -3°; C2-N3-C4-C5 175°; C9-C10-C11-O12 -161°; C10-C11-O12-H35 -34°; C10-C11-C13-C14 175°; hydrogen bond O12-H···O1 1.85 Å | 0.00 |
| 2 | O1-C2-N3-C4 -3°; C2-N3-C4-C5 180°; C9-C10-C11-O12 -168°; C10-C11-O12-H35 -26°; C10-C11-C13-C14 174°; hydrogen bond O12-H···O1 1.87 Å | 9.49 |
| 3 | O1-C2-N3-C4 -11°; C2-N3-C4-C5 61°; C9-C10-C11-O12 180°; C10-C11-O12-H35 177°; C10-C11-C13-C14 62° | 12.03 |
| 4 | O1-C2-N3-C4 -11°; C2-N3-C4-C5 60°; C9-C10-C11-O12 -179°; C10-C11-O12-H35 -173°; C10-C11-C13-C14 -80° | 12.38 |

O=C(N[C@H]1CO[C@H]2CC[C@H]([C@@H](O)C3CCC3)[C@H]12)c1cccnc1:

| conformer | shape | relative energy (kJ/mol) |
| --- | --- | --- |
| 1 | O1-C2-N3-C4 -1°; C2-N3-C4-C5 144°; C9-C10-C11-O12 -56°; C10-C11-O12-H35 -177°; C10-C11-C13-C14 172° | 0.00 |
| 2 | O1-C2-N3-C4 -1°; C2-N3-C4-C5 98°; C9-C10-C11-O12 -58°; C10-C11-O12-H35 83°; C10-C11-C13-C14 171° | 12.16 |
| 3 | O1-C2-N3-C4 -2°; C2-N3-C4-C5 103°; C9-C10-C11-O12 48°; C10-C11-O12-H35 63°; C10-C11-C13-C14 -64° | 12.80 |
| 4 | O1-C2-N3-C4 -2°; C2-N3-C4-C5 140°; C9-C10-C11-O12 -49°; C10-C11-O12-H35 -173°; C10-C11-C13-C14 70° | 12.84 |
| 5 | O1-C2-N3-C4 -3°; C2-N3-C4-C5 70°; C9-C10-C11-O12 -56°; C10-C11-O12-H35 -175°; C10-C11-C13-C14 -75° | 13.51 |